## Calculated conformers (isolated molecules, atoms numbered as in the SMILES, hydrogens last, ±0.004 eV)

### O=C(O)[C@@]12CC[C@@H]3OCCC[C@@]31[C@@H](O)CS2

conformer: shape, energy above the lowest (eV)
1: O1-C2-O3-H17 -3°; O1-C2-C4-C5 -136°; C12-C13-O14-H30 57°; C6 on C7 axial; C13 on C12 axial; C4 on C12 equatorial; hydrogen bond O14-H···O1 1.81 Å, 0.000
2: O1-C2-O3-H17 179°; O1-C2-C4-C5 -51°; C12-C13-O14-H30 -56°; C6 on C7 axial; C13 on C12 axial; C4 on C12 equatorial, 0.056
3: O1-C2-O3-H17 -5°; O1-C2-C4-C5 -37°; C12-C13-O14-H30 -67°; C6 on C7 axial; C13 on C12 axial; C4 on C12 equatorial, 0.105
4: O1-C2-O3-H17 175°; O1-C2-C4-C5 -45°; C12-C13-O14-H30 178°; C6 on C7 axial; C13 on C12 axial; C4 on C12 equatorial, 0.149

### O=C(O)[C@@]12CC[C@@H]3OCCC[C@]31[C@@H](O)CS2

1: O1-C2-O3-H17 177°; O1-C2-C4-C5 -33°; C12-C13-O14-H30 -57°; C6 on C7 equatorial; C13 on C12 axial; C4 on C12 equatorial; hydrogen bond O14-H···O8 2.20 Å, 0.000
2: O1-C2-O3-H17 0°; O1-C2-C4-C5 -29°; C12-C13-O14-H30 68°; C6 on C7 equatorial; C13 on C12 axial; C4 on C12 equatorial, 0.025
3: O1-C2-O3-H17 1°; O1-C2-C4-C5 138°; C12-C13-O14-H30 69°; C6 on C7 equatorial; C13 on C12 axial; C4 on C12 equatorial, 0.063
4: O1-C2-O3-H17 0°; O1-C2-C4-C5 141°; C12-C13-O14-H30 -58°; C6 on C7 equatorial; C13 on C12 axial; C4 on C12 equatorial; hydrogen bond O14-H···O8 2.19 Å, 0.137

### O=C(O)[C@@]12CCC[C@@H]1[C@@H](F)NC2

1: O1-C2-O3-H13 0°; O1-C2-C4-C5 -90°, 0.000
2: O1-C2-O3-H13 0°; O1-C2-C4-C5 110°, 0.011
3: O1-C2-O3-H13 -178°; O1-C2-C4-C5 10°, 0.068
4: O1-C2-O3-H13 0°; O1-C2-C4-C5 111°, 0.210